Vibrations (computed, gas phase, harmonic):

C[C@@]1(F)OCC[C@@]2(CC(=O)N3CC[C@H](C(=O)O)C3)CNCC[C@@H]21, C16H25FN2O4:

Harmonic vibrations (cm^-1): 17, 50, 59, 73, 90, 97, 118, 160, 171, 193, 201, 207, 208, 222, 236, 253, 281, 292, 295, 315, 341, 358, 375, 391, 422, 430, 456, 476, 515, 523, 556, 579, 587, 607, 619, 650, 697, 719, 753, 786, 799, 813, 827, 841, 850, 871, 875, 880, 914, 915, 927, 942, 951, 986, 991, 1006, 1013, 1015, 1040, 1061, 1073, 1077, 1093, 1098, 1116, 1138, 1152, 1163, 1172, 1189, 1196, 1205, 1216, 1230, 1233, 1244, 1246, 1253, 1265, 1268, 1289, 1299, 1301, 1319, 1331, 1335, 1341, 1354, 1363, 1370, 1378, 1380, 1383, 1385, 1402, 1418, 1424, 1431, 1456, 1484, 1486, 1487, 1493, 1498, 1500, 1504, 1511, 1523, 1524, 1526, 1548, 1707, 1824, 2953, 2954, 3001, 3032, 3033, 3041, 3055, 3056, 3064, 3070, 3086, 3089, 3094, 3098, 3102, 3104, 3116, 3125, 3128, 3132, 3150, 3159, 3176, 3505, 3624
Zero-point energy: 1089 kJ/mol
Entropy at 298.15 K (vibrations below 60 cm^-1 counted as 60): 614.7 J/(mol K)
Rotational constants (GHz): 0.551, 0.160, 0.150

C[C@@]1(F)OCC[C@]2(CC(=O)N3CC[C@@H](C(=O)O)C3)CNCC[C@H]21, C16H25FN2O4:

Harmonic vibrations (cm^-1): 13, 18, 30, 65, 74, 80, 97, 128, 143, 178, 186, 197, 224, 226, 230, 261, 271, 292, 299, 308, 340, 356, 380, 385, 417, 441, 457, 483, 526, 539, 552, 556, 564, 593, 617, 624, 658, 665, 726, 756, 775, 808, 820, 846, 865, 874, 891, 898, 906, 918, 923, 936, 973, 991, 1001, 1005, 1010, 1021, 1036, 1062, 1074, 1099, 1108, 1114, 1120, 1133, 1147, 1160, 1171, 1172, 1192, 1200, 1201, 1231, 1233, 1248, 1255, 1262, 1274, 1278, 1301, 1304, 1310, 1316, 1328, 1342, 1350, 1352, 1355, 1369, 1376, 1380, 1387, 1402, 1410, 1426, 1429, 1440, 1467, 1480, 1489, 1496, 1497, 1499, 1505, 1506, 1510, 1518, 1525, 1529, 1533, 1694, 1818, 2942, 2944, 3011, 3016, 3037, 3045, 3051, 3057, 3063, 3068, 3075, 3080, 3083, 3086, 3094, 3116, 3118, 3122, 3130, 3137, 3143, 3155, 3160, 3527, 3765
Zero-point energy: 1088 kJ/mol
Entropy at 298.15 K (vibrations below 60 cm^-1 counted as 60): 627.2 J/(mol K)
Rotational constants (GHz): 0.607, 0.126, 0.120

NCC(=O)C(=O)CC1CC1, C7H11NO2:

Harmonic vibrations (cm^-1): 29, 51, 65, 68, 130, 182, 194, 286, 320, 335, 382, 420, 533, 596, 671, 778, 787, 811, 839, 899, 904, 925, 959, 980, 1016, 1055, 1081, 1130, 1150, 1162, 1164, 1205, 1220, 1248, 1284, 1323, 1386, 1392, 1412, 1451, 1466, 1477, 1518, 1678, 1758, 1769, 3055, 3059, 3094, 3120, 3144, 3150, 3184, 3232, 3245, 3508, 3585
Zero-point energy: 460 kJ/mol
Entropy at 298.15 K (vibrations below 60 cm^-1 counted as 60): 439.7 J/(mol K)
Rotational constants (GHz): 2.672, 0.704, 0.647

C=C(C)C[C@@H](O)[N+](=O)[O-], C5H9NO3:

Harmonic vibrations (cm^-1): 57, 72, 125, 161, 180, 251, 298, 385, 393, 431, 444, 507, 585, 671, 722, 772, 851, 888, 926, 935, 976, 1018, 1055, 1078, 1170, 1223, 1286, 1308, 1338, 1390, 1404, 1425, 1444, 1452, 1482, 1495, 1500, 1621, 1696, 3038, 3068, 3104, 3123, 3136, 3142, 3146, 3233, 3751
Zero-point energy: 381 kJ/mol
Entropy at 298.15 K (vibrations below 60 cm^-1 counted as 60): 401.0 J/(mol K)
Rotational constants (GHz): 2.294, 1.393, 1.153

CC(=O)O[C@@H](C)c1ccc(C#N)cc1, C11H11NO2:

Harmonic vibrations (cm^-1): 24, 41, 51, 80, 94, 132, 176, 200, 222, 260, 288, 308, 394, 405, 450, 504, 532, 557, 572, 606, 648, 667, 713, 750, 821, 853, 855, 875, 961, 976, 990, 1019, 1040, 1048, 1072, 1107, 1123, 1158, 1198, 1220, 1243, 1275, 1308, 1331, 1356, 1392, 1411, 1419, 1449, 1480, 1488, 1495, 1503, 1548, 1616, 1662, 1803, 2281, 3050, 3065, 3091, 3135, 3138, 3141, 3183, 3189, 3190, 3209, 3211
Zero-point energy: 518 kJ/mol
Entropy at 298.15 K (vibrations below 60 cm^-1 counted as 60): 488.6 J/(mol K)
Rotational constants (GHz): 1.384, 0.365, 0.341

O[C@@H](c1cnnnc1)[C@H]1CC[C@@H]2CCSC[C@@H]2SC1, C13H19N3OS2:

Harmonic vibrations (cm^-1): 32, 40, 65, 77, 104, 122, 147, 181, 208, 221, 252, 253, 274, 285, 310, 320, 337, 348, 361, 371, 400, 460, 479, 551, 564, 585, 615, 671, 672, 679, 696, 749, 768, 789, 792, 830, 839, 850, 873, 915, 926, 949, 953, 959, 994, 997, 1022, 1036, 1045, 1055, 1073, 1088, 1092, 1101, 1110, 1148, 1169, 1187, 1192, 1196, 1224, 1227, 1244, 1254, 1268, 1281, 1290, 1306, 1310, 1324, 1334, 1343, 1366, 1367, 1385, 1388, 1393, 1396, 1407, 1415, 1421, 1461, 1472, 1473, 1481, 1492, 1500, 1573, 1617, 2977, 3005, 3014, 3022, 3024, 3032, 3035, 3036, 3045, 3055, 3067, 3088, 3106, 3110, 3112, 3124, 3175, 3199, 3835
Zero-point energy: 828 kJ/mol
Entropy at 298.15 K (vibrations below 60 cm^-1 counted as 60): 556.8 J/(mol K)
Rotational constants (GHz): 0.630, 0.183, 0.169